Calculated conformers (gas phase, atoms numbered as in the SMILES, hydrogens last, ±0.004 eV)

**C=C(C)/C=C/C=C\C=C/OC(F)(F)F**

conformer	shape	relative energy (eV)
1	C1-C2-C4-C5 180°; C4-C5-C6-C7 180°; C6-C7-C8-C9 -180°; C8-C9-O10-C11 -179°; C9-O10-C11-F12 -180°	0.000
2	C1-C2-C4-C5 -180°; C4-C5-C6-C7 176°; C6-C7-C8-C9 -49°; C8-C9-O10-C11 171°; C9-O10-C11-F12 61°	0.131
3	C1-C2-C4-C5 35°; C4-C5-C6-C7 -179°; C6-C7-C8-C9 -180°; C8-C9-O10-C11 -177°; C9-O10-C11-F12 -180°	0.136
4	C1-C2-C4-C5 180°; C4-C5-C6-C7 -40°; C6-C7-C8-C9 174°; C8-C9-O10-C11 174°; C9-O10-C11-F12 61°	0.138
5	C1-C2-C4-C5 -180°; C4-C5-C6-C7 -180°; C6-C7-C8-C9 180°; C8-C9-O10-C11 0°; C9-O10-C11-F12 -61°	0.242

**C=C(C)/C=C/C=C\C=C\P(C)C**

conformer	shape	relative energy (eV)
1	C1-C2-C4-C5 -179°; C4-C5-C6-C7 -179°; C6-C7-C8-C9 179°; C8-C9-P10-C11 -131°	0.000
2	C1-C2-C4-C5 179°; C4-C5-C6-C7 174°; C6-C7-C8-C9 -40°; C8-C9-P10-C11 134°	0.124
3	C1-C2-C4-C5 -32°; C4-C5-C6-C7 179°; C6-C7-C8-C9 -179°; C8-C9-P10-C11 -128°	0.139
4	C1-C2-C4-C5 -179°; C4-C5-C6-C7 39°; C6-C7-C8-C9 -174°; C8-C9-P10-C11 -123°	0.145
5	C1-C2-C4-C5 180°; C4-C5-C6-C7 38°; C6-C7-C8-C9 -174°; C8-C9-P10-C11 127°	0.152

**C=C(C)/C=C/C=C/C=C/[Si](C)(C)C**

conformer	shape	relative energy (eV)
1	C1-C2-C4-C5 -180°; C4-C5-C6-C7 -180°; C6-C7-C8-C9 179°; C8-C9-Si10-C11 119°	0.000
2	C1-C2-C4-C5 180°; C4-C5-C6-C7 180°; C6-C7-C8-C9 -23°; C8-C9-Si10-C11 -120°	0.135
3	C1-C2-C4-C5 -30°; C4-C5-C6-C7 180°; C6-C7-C8-C9 180°; C8-C9-Si10-C11 -122°	0.138
4	C1-C2-C4-C5 179°; C4-C5-C6-C7 -23°; C6-C7-C8-C9 179°; C8-C9-Si10-C11 -54°	0.189
5	C1-C2-C4-C5 -30°; C4-C5-C6-C7 179°; C6-C7-C8-C9 -24°; C8-C9-Si10-C11 0°	0.272

**C=C(C)/C=C/C=C/C=C\[Si](C)(C)C**

conformer	shape	relative energy (eV)
1	C1-C2-C4-C5 -180°; C4-C5-C6-C7 -180°; C6-C7-C8-C9 180°; C8-C9-Si10-C11 -61°	0.000
2	C1-C2-C4-C5 -179°; C4-C5-C6-C7 -180°; C6-C7-C8-C9 -180°; C8-C9-Si10-C11 -17°	0.025
3	C1-C2-C4-C5 -179°; C4-C5-C6-C7 25°; C6-C7-C8-C9 -180°; C8-C9-Si10-C11 180°	0.134
4	C1-C2-C4-C5 -29°; C4-C5-C6-C7 -180°; C6-C7-C8-C9 -179°; C8-C9-Si10-C11 -61°	0.138
5	C1-C2-C4-C5 -31°; C4-C5-C6-C7 179°; C6-C7-C8-C9 179°; C8-C9-Si10-C11 5°	0.161

**C=C(C)/C=C/C=C\C=C/[Si](C)(C)C**

conformer	shape	relative energy (eV)
1	C1-C2-C4-C5 -180°; C4-C5-C6-C7 180°; C6-C7-C8-C9 -180°; C8-C9-Si10-C11 -61°	0.000
2	C1-C2-C4-C5 176°; C4-C5-C6-C7 175°; C6-C7-C8-C9 -61°; C8-C9-Si10-C11 -19°	0.133
3	C1-C2-C4-C5 33°; C4-C5-C6-C7 -178°; C6-C7-C8-C9 179°; C8-C9-Si10-C11 -60°	0.138
4	C1-C2-C4-C5 -33°; C4-C5-C6-C7 179°; C6-C7-C8-C9 -179°; C8-C9-Si10-C11 -18°	0.165

**C=C(C)/C=C/C=C\C=C\c1ccc(F)cc1**

conformer	shape	relative energy (eV)
1	C1-C2-C4-C5 180°; C4-C5-C6-C7 179°; C6-C7-C8-C9 -179°; C8-C9-C10-C11 -174°	0.000
2	C1-C2-C4-C5 179°; C4-C5-C6-C7 -40°; C6-C7-C8-C9 175°; C8-C9-C10-C11 -175°	0.136
3	C1-C2-C4-C5 -30°; C4-C5-C6-C7 -179°; C6-C7-C8-C9 178°; C8-C9-C10-C11 -7°	0.137
4	C1-C2-C4-C5 -180°; C4-C5-C6-C7 -174°; C6-C7-C8-C9 38°; C8-C9-C10-C11 -166°	0.140